Computed tautomers (isolated molecules, 298.15 K, from a machine-learned potential, ±0.03 eV)

tautomer A: tautomer B | ΔH (A to B) (eV) | ΔG (A to B) (eV)
- CS(=O)(=O)CN=C(O)C1=CC=CC(=O)C1: CS(=O)(=O)CNC(=O)c1cccc(O)c1 | -1.192 | -1.183
- CS(=O)(=O)CN=C(O)c1cccc(O)c1: CS(=O)(=O)CNC(=O)c1cccc(O)c1 | -0.459 | -0.484
- CS(=O)(=O)CNC(=O)C1=CC=CC(=O)C1: CS(=O)(=O)CNC(=O)c1cccc(O)c1 | -0.806 | -0.776